## Computed bonds broken and formed (isolated molecules, 298.15 K, bond dissociation enthalpies in kJ/mol, machine-learned potential, ±2 kJ/mol)

CPc1ccncc1 + N (ammonia) -> Nc1ccncc1 + CP (methylphosphine): ΔH 14.8 kJ/mol
  broken: C-P in CPc1ccncc1 348.5, N-H in N (ammonia) 448.6
  formed: C-N in Nc1ccncc1 443.0, P-H in CP (methylphosphine) 339.3

COC1CC1 (methoxycyclopropane) + CCl (chloromethane) -> CCOC1CC1 + Cl (hydrogen chloride): ΔH -44.3 kJ/mol
  broken: C-H in COC1CC1 (methoxycyclopropane) 404.1, C-Cl in CCl (chloromethane) 349.7
  formed: C-C in CCOC1CC1 367.0, H-Cl in Cl (hydrogen chloride) 431.1

CSCCCC(F)(F)F + N (ammonia) -> CSCN + CCC(F)(F)F: ΔH 31.8 kJ/mol
  broken: C-C in CSCCCC(F)(F)F 346.0, N-H in N (ammonia) 448.6
  formed: C-N in CSCN 332.5, C-H in CCC(F)(F)F 430.3